Calculated positions (Å), displacements from the relaxed shape (Å), forces (eV/Å, ±0.009) and work on the way back, half of force times distance (eV), distorted molecules. Atoms in the order of the SMILES, hydrogens last

# C#C/C(C)=C\[S@@](C)=O

16
positions, displacements, forces, work
C 1.630 -1.103 1.809 0.007 0.026 0.000 0.283 -0.395 0.115 0.004
C 0.789 -0.359 1.345 -0.015 0.009 -0.008 0.418 -0.288 0.583 0.007
C -0.220 0.544 0.869 -0.023 0.022 0.020 1.448 -0.745 -1.922 0.044
C -1.232 1.023 1.798 -0.018 -0.002 -0.035 0.320 0.820 1.633 0.032
C -0.207 0.848 -0.455 0.016 -0.011 -0.008 0.418 -0.658 1.792 0.000
S 1.011 0.372 -1.612 0.013 0.022 0.025 0.205 -0.611 -1.275 0.021
C 0.210 -1.208 -2.088 0.008 -0.003 -0.015 0.250 0.817 -0.203 -0.001
O 0.839 1.237 -2.818 0.007 -0.019 -0.021 0.075 -0.060 0.642 0.006
H 2.379 -1.799 2.201 0.025 -0.007 0.001 -0.791 0.780 -0.433 0.013
H -1.729 0.184 2.264 0.043 -0.009 0.003 -0.492 -0.125 -0.072 0.010
H -1.893 1.711 1.297 0.016 0.003 -0.053 -0.436 0.039 0.070 0.005
H -0.735 1.548 2.656 -0.016 0.004 0.003 -0.376 -0.250 -0.749 -0.001
H -0.922 1.485 -0.852 0.044 -0.045 0.012 -1.287 1.157 -0.808 0.059
H -0.782 -0.955 -2.455 0.022 0.038 -0.026 0.010 -0.033 -0.004 0.000
H 0.175 -1.827 -1.221 -0.013 0.022 -0.025 -0.109 -0.564 0.640 0.013
H 0.809 -1.668 -2.869 0.010 -0.019 -0.003 0.062 0.115 -0.006 0.001

Sum of the work: 0.214 eV. Energy above the relaxed shape: 0.211 eV

# C=C(C)C(Cl)Cl

12
positions, displacements, forces, work
C -1.332 -0.727 0.456 0.000 0.000 0.000 0.299 -0.087 0.268 0.000
C -0.192 -0.131 0.104 0.000 0.000 0.000 -0.814 0.945 -1.826 0.000
C 1.108 -0.110 0.711 0.029 0.125 -0.175 -1.137 -4.362 6.113 0.824
C -0.184 0.692 -1.145 0.000 0.000 0.000 -0.690 0.141 -0.532 0.000
Cl 0.214 2.393 -0.794 0.000 0.000 0.000 -0.037 -0.015 -0.024 0.000
Cl 0.971 0.045 -2.337 0.000 0.000 0.000 -0.041 0.005 -0.014 0.000
H -1.390 -1.332 1.350 0.000 0.000 0.000 0.022 -0.001 0.015 0.000
H -2.229 -0.624 -0.138 0.000 0.000 0.000 0.065 0.033 -0.017 0.000
H 1.413 0.750 1.210 0.000 0.000 0.000 0.528 1.781 0.078 0.000
H 1.872 -0.664 0.274 0.000 0.000 0.000 1.259 -0.395 -1.368 0.000
H 0.934 -0.863 1.761 0.000 0.000 0.000 0.550 1.886 -2.580 0.000
H -1.154 0.696 -1.626 0.000 0.000 0.000 -0.001 0.071 -0.112 0.000

Sum of the work: 0.824 eV. Energy above the relaxed shape: 0.979 eV